Isomers (computed, gas phase, 298.15 K, ±1 kJ/mol)

C11H14FN3OS

{"isomer": "F[C@H]1CCS[C@@H](Nc2cncc3c2OCC3)N1", "relative_enthalpy_kj_per_mol": 0.0}
{"isomer": "F[C@H]1CCS[C@H](Nc2cncc3c2OCC3)N1", "relative_enthalpy_kj_per_mol": 3.0}

C12H16O

{"isomer": "OCC[C@H]1CC[C@@H]1c1ccccc1", "relative_enthalpy_kj_per_mol": 0.0}
{"isomer": "OCC[C@H]1CC[C@H]1c1ccccc1", "relative_enthalpy_kj_per_mol": 11.3}